Geometry and vibrations, computed (isolated molecules, Å, at the energy minimum)

CC[C@@H]1[C@H]2CCC[C@@H]2C[C@@H]1C(C)(C)C, C14H26:

Frequencies (harmonic, cm-1): 43, 81, 96, 125, 149, 169, 208, 217, 236, 249, 266, 279, 286, 304, 319, 339, 390, 392, 449, 487, 505, 530, 586, 633, 655, 743, 769, 801, 833, 861, 899, 921, 930, 946, 949, 960, 962, 975, 995, 1005, 1019, 1032, 1048, 1056, 1087, 1097, 1117, 1131, 1145, 1148, 1160, 1202, 1219, 1239, 1248, 1263, 1270, 1277, 1282, 1298, 1302, 1314, 1319, 1326, 1341, 1352, 1369, 1378, 1386, 1399, 1403, 1405, 1414, 1416, 1432, 1485, 1491, 1493, 1494, 1499, 1502, 1502, 1507, 1512, 1514, 1520, 1522, 1527, 2955, 2979, 2984, 3015, 3022, 3026, 3029, 3035, 3037, 3041, 3041, 3043, 3062, 3090, 3092, 3092, 3095, 3099, 3101, 3103, 3108, 3112, 3115, 3121, 3127, 3150
Zero-point energy: 235.4 kcal/mol
Entropy at 298.15 K (vibrations below 60 cm^-1 counted as 60): 499.4 J/(mol K)
Rotational constants (GHz): 1.019, 0.491, 0.375

40
C14H26
H -0.370 -0.083 2.594
H 1.681 0.761 -0.248
C 1.171 -2.251 1.384
H -2.996 0.864 1.359
C 2.401 -0.182 2.087
H -1.860 -0.198 -0.632
H 0.053 -1.589 -1.279
H -1.959 1.870 2.363
H -0.018 1.661 0.842
C 0.611 -0.653 -1.380
H 0.427 -2.050 2.148
H -3.321 1.189 -2.835
C 1.010 -0.070 -0.002
H -2.134 2.390 -3.289
C -2.058 1.854 -1.162
H 1.478 -0.839 -2.010
H 2.810 -2.125 -0.714
H -2.713 0.426 3.039
H -1.355 -0.992 1.468
C -2.245 0.840 2.147
H 3.814 -1.930 0.720
C -1.205 0.684 -0.689
H 0.684 -2.776 0.561
H 0.314 1.350 -2.016
H -1.494 2.784 -1.063
H -1.789 -0.590 -3.031
H 2.995 0.668 1.743
C 3.092 -1.427 0.074
H 3.590 -0.572 -0.388
C -0.295 0.642 0.550
H -0.842 0.525 -4.012
H 1.909 -2.930 1.814
H -2.993 1.979 -0.619
C 1.875 -0.983 0.894
C -0.299 0.448 -1.882
C -1.289 0.380 -3.030
C -2.295 1.513 -2.665
H 1.600 0.203 2.716
C -1.031 0.016 1.734
H 3.043 -0.808 2.709

Cc1ccc(/C(CN(C)C)=N\O)cc1, C11H16N2O:

Frequencies (harmonic, cm-1): 29, 39, 43, 71, 92, 127, 181, 218, 244, 258, 282, 316, 338, 355, 382, 401, 412, 425, 456, 463, 503, 627, 646, 673, 736, 751, 820, 838, 864, 874, 946, 981, 1004, 1008, 1030, 1042, 1058, 1064, 1070, 1108, 1124, 1134, 1181, 1208, 1215, 1244, 1296, 1304, 1309, 1325, 1346, 1384, 1407, 1417, 1442, 1444, 1471, 1489, 1492, 1496, 1500, 1504, 1506, 1518, 1552, 1612, 1662, 1685, 2942, 2948, 2962, 3038, 3074, 3076, 3086, 3104, 3124, 3127, 3138, 3171, 3172, 3202, 3222, 3838
Zero-point energy: 160.5 kcal/mol
Entropy at 298.15 K (vibrations below 60 cm^-1 counted as 60): 504.2 J/(mol K)
Rotational constants (GHz): 1.096, 0.421, 0.330

30
C11H16N2O
H 2.932 2.437 -1.462
C -0.356 -0.940 -2.943
C 0.534 1.341 -0.061
H 1.612 0.457 3.642
C -1.151 -3.328 -3.064
H 2.131 0.917 2.015
C -0.248 1.724 1.171
O 2.247 1.764 -1.448
C 0.080 0.172 -2.237
N 1.502 2.143 -0.323
C -0.734 -2.112 -2.286
C -0.901 1.127 3.380
H -0.875 2.171 3.728
H 0.372 1.064 -2.768
H -0.399 -0.899 -4.024
H -0.244 -1.033 0.905
C 1.409 1.120 2.802
H -1.753 -3.997 -2.453
N 0.060 0.878 2.319
C -0.270 -1.014 -0.176
H -0.045 2.783 1.389
H -1.312 1.616 0.954
H 1.547 2.161 3.133
H -0.987 -3.022 -0.363
H -1.729 -3.053 -3.945
H -0.277 -3.884 -3.404
H -1.906 0.907 3.026
C 0.134 0.147 -0.840
H -0.682 0.479 4.227
C -0.689 -2.127 -0.895

CC(=O)CC[P@@H]C(F)(F)F, C5H8F3OP:

Frequencies (harmonic, cm-1): 16, 46, 57, 125, 137, 162, 238, 269, 288, 343, 403, 446, 476, 528, 540, 601, 653, 683, 748, 793, 861, 869, 939, 987, 1036, 1065, 1144, 1158, 1184, 1202, 1209, 1253, 1327, 1386, 1410, 1447, 1470, 1475, 1486, 1773, 2458, 3024, 3043, 3057, 3100, 3111, 3114, 3166
Zero-point energy: 80.5 kcal/mol
Entropy at 298.15 K (vibrations below 60 cm^-1 counted as 60): 443.0 J/(mol K)
Rotational constants (GHz): 1.809, 0.726, 0.653

18
C5H8F3OP
C -0.822 1.070 -0.650
H -1.824 2.363 0.738
C 1.546 0.154 -0.554
O -0.849 0.836 -1.838
C 0.460 0.955 0.148
F 1.555 -1.938 1.699
P 1.272 -1.631 -0.932
H 2.473 0.199 0.018
H -0.029 -1.561 -1.464
C -2.045 1.498 0.113
C 0.664 -2.228 0.736
H -2.341 0.686 0.779
F -0.514 -1.710 1.139
H 0.236 0.563 1.139
H -2.855 1.722 -0.572
H 0.812 1.980 0.306
H 1.756 0.598 -1.529
F 0.503 -3.556 0.725